Computed bond dissociation enthalpies (isolated molecules, 298.15 K, some bonds left out, machine-learned potential, ±0.02 eV)

O=C(Nc1cccc2ocnc12)NC1CCNCN1

bond	radicals formed	bond dissociation enthalpy (eV)
C-N	O=[C]NC1CCNCN1 + [NH]c1cccc2ocnc12	3.555
C-N	[NH]C(=O)Nc1cccc2ocnc12 + [CH]1CCNCN1	3.788
C-H	O=C(Nc1cccc2ocnc12)NC1CCN[CH]N1 + [H] (hydrogen atom)	3.939
C-H	O=C(N[C]1CCNCN1)Nc1cccc2ocnc12 + [H] (hydrogen atom)	3.982
N-H	O=C([N]c1cccc2ocnc12)NC1CCNCN1 + [H] (hydrogen atom)	4.094
N-H	O=C(Nc1cccc2ocnc12)NC1CCNC[N]1 + [H] (hydrogen atom)	4.128
C-N	O=[C]Nc1cccc2ocnc12 + [NH]C1CCNCN1	4.149
N-H	O=C(Nc1cccc2ocnc12)NC1CC[N]CN1 + [H] (hydrogen atom)	4.223
C-H	O=C(Nc1cccc2ocnc12)NC1[CH]CNCN1 + [H] (hydrogen atom)	4.337
N-H	O=C([N]C1CCNCN1)Nc1cccc2ocnc12 + [H] (hydrogen atom)	4.404
C-N	[NH]C(=O)NC1CCNCN1 + [c]1cccc2ocnc12	4.736
C-H	O=C(Nc1[c]ccc2ocnc12)NC1CCNCN1 + [H] (hydrogen atom)	4.868
C-H	O=C(Nc1c[c]cc2ocnc12)NC1CCNCN1 + [H] (hydrogen atom)	4.893
C-H	O=C(Nc1cc[c]c2ocnc12)NC1CCNCN1 + [H] (hydrogen atom)	4.921
C-H	O=C(Nc1cccc2o[c]nc12)NC1CCNCN1 + [H] (hydrogen atom)	5.139

C#CCc1ccc(C)cc1

bond	radicals formed	bond dissociation enthalpy (eV)
C-H	C#C[CH]c1ccc(C)cc1 + [H] (hydrogen atom)	3.408
C-H	C#CCc1ccc([CH2])cc1 + [H] (hydrogen atom)	3.879
C-C	C#C[CH2] + Cc1cc[c]cc1	3.933
C-C	C#CCc1cc[c]cc1 + [CH3] (methyl radical)	4.484
C-C	[C]#C + [CH2]c1ccc(C)cc1	4.831
C-H	C#CCc1c[c]c(C)cc1 + [H] (hydrogen atom)	4.879
C-H	C#CCc1[c]cc(C)cc1 + [H] (hydrogen atom)	4.888
C-H	[C]#CCc1ccc(C)cc1 + [H] (hydrogen atom)	5.763

Cc1cccc2cc([N+](=O)[O-])[nH]c12

bond	radicals formed	bond dissociation enthalpy (eV)
C-N	Cc1cccc2c[c][nH]c12 + O=[N+][O-]	3.460
C-H	[CH2]c1cccc2cc([N+](=O)[O-])[nH]c12 + [H] (hydrogen atom)	3.868
N-H	Cc1cccc2c1[N]C([N+](=O)[O-])=C2 + [H] (hydrogen atom)	4.074
C-C	[CH3] (methyl radical) + O=[N+]([O-])c1cc2ccc[c]c2[nH]1	4.589
C-H	Cc1[c]ccc2cc([N+](=O)[O-])[nH]c12 + [H] (hydrogen atom)	4.906
C-H	Cc1c[c]cc2cc([N+](=O)[O-])[nH]c12 + [H] (hydrogen atom)	4.910
C-H	Cc1cc[c]c2cc([N+](=O)[O-])[nH]c12 + [H] (hydrogen atom)	4.943
C-H	Cc1cccc2[c]c([N+](=O)[O-])[nH]c12 + [H] (hydrogen atom)	5.283

Oc1cc2ccc(C(F)(F)F)cc2o1

bond	radicals formed	bond dissociation enthalpy (eV)
O-H	[O]c1cc2ccc(C(F)(F)F)cc2o1 + [H] (hydrogen atom)	3.053
C-C	Oc1cc2cc[c]cc2o1 + F[C](F)F	4.835
C-H	Oc1cc2[c]cc(C(F)(F)F)cc2o1 + [H] (hydrogen atom)	4.951
C-H	Oc1cc2c[c]c(C(F)(F)F)cc2o1 + [H] (hydrogen atom)	4.965
C-H	Oc1cc2ccc(C(F)(F)F)[c]c2o1 + [H] (hydrogen atom)	5.054
C-F	Oc1cc2ccc([C](F)F)cc2o1 + [F] (fluorine atom)	5.178
C-O	[OH] (hydroxyl radical) + FC(F)(F)c1ccc2c[c]oc2c1	5.212
C-H	Oc1[c]c2ccc(C(F)(F)F)cc2o1 + [H] (hydrogen atom)	5.300

C#CC1CCCC1C(N)=O

bond	radicals formed	bond dissociation enthalpy (eV)
C-H	C#C[C]1CCCC1C(N)=O + [H] (hydrogen atom)	3.683
C-C	C#CC1[CH]CCC1 + N[C]=O	3.760
C-H	C#CC1CCC[C]1C(N)=O + [H] (hydrogen atom)	3.962
C-H	C#CC1C[CH]CC1C(N)=O + [H] (hydrogen atom)	4.205
C-H	C#CC1CC[CH]C1C(N)=O + [H] (hydrogen atom)	4.243
C-H	C#CC1[CH]CCC1C(N)=O + [H] (hydrogen atom)	4.332
C-N	C#CC1CCCC1[C]=O + [NH2] (amino radical)	4.351
N-H	C#CC1CCCC1C([NH])=O + [H] (hydrogen atom)	4.927
C-C	[C]#C + NC(=O)C1[CH]CCC1	5.351
C-H	[C]#CC1CCCC1C(N)=O + [H] (hydrogen atom)	5.764